Bond dissociation enthalpies of CSc1ccccc1S (computed, gas phase, 298.15 K, machine-learned potential, ±2 kJ/mol)

bond: radicals formed | bond dissociation enthalpy (kJ/mol)
C-S: [CH3] + [S]c1ccccc1S | 273.4
C-S: C[S] + Sc1[c]cccc1 | 365.6
C-S: CSc1[c]cccc1 + [SH] | 368.7
C-H: [CH2]Sc1ccccc1S + [H] | 398.9
C-H: CSc1[c]cccc1S + [H] | 472.1
C-H: CSc1c[c]ccc1S + [H] | 473.8
C-H: CSc1cc[c]cc1S + [H] | 472.1
C-H: CSc1ccc[c]c1S + [H] | 472.4
S-H: CSc1ccccc1[S] + [H] | 349.1